Conformers of CCCC(C)(C)Br, calculated (isolated molecules, atoms numbered as in the SMILES, hydrogens last, machine-learned potential, ±0.1 kcal/mol)

conformer  shape                                 relative energy (kcal/mol)
1          C1-C2-C3-C4 -176°; C2-C3-C4-C5 -178°  0.00
2          C1-C2-C3-C4 180°; C2-C3-C4-C5 -64°    0.51
3          C1-C2-C3-C4 67°; C2-C3-C4-C5 40°      2.55
4          C1-C2-C3-C4 92°; C2-C3-C4-C5 -59°     2.71
5          C1-C2-C3-C4 -64°; C2-C3-C4-C5 -49°    3.06